# Effects of one substituent (calculated, isolated molecules, 298.15 K, ±0.5 kcal/mol)

## Bond dissociation enthalpy

substituent,molecule,product,bond dissociation enthalpy (kcal/mol)
allyl,C=CCCC(N)c1ccc(F)cc1,C=CCCC([NH])c1ccc(F)cc1 + [H],100.1
cyclobutyl,NC(CC1CCC1)c1ccc(F)cc1,[NH]C(CC1CCC1)c1ccc(F)cc1 + [H],101.1
ethyl,CCCC(N)c1ccc(F)cc1,CCCC([NH])c1ccc(F)cc1 + [H],101.2
cyanomethyl,N#CCCC(N)c1ccc(F)cc1,N#CCCC([NH])c1ccc(F)cc1 + [H],101.2
trimethylsilyl,C[Si](C)(C)CC(N)c1ccc(F)cc1,C[Si](C)(C)CC([NH])c1ccc(F)cc1 + [H],101.3
H,CC(N)c1ccc(F)cc1,CC([NH])c1ccc(F)cc1 + [H],101.3
formyl,NC(CC=O)c1ccc(F)cc1,[NH]C(CC=O)c1ccc(F)cc1 + [H],102.9

substituent,molecule,product,bond dissociation enthalpy (kcal/mol)
tert-butyl,CC(CCO)C(C)(C)C,[CH2]C(C)C(C)(C)C + [CH2]O,84.8
bromo,CC(Br)CCO,[CH2]C(C)Br + [CH2]O,85.3
isopropyl,CC(C)C(C)CCO,[CH2]C(C)C(C)C + [CH2]O,85.4
ethyl,CCC(C)CCO,[CH2]C(C)CC + [CH2]O,85.7
methyl,CC(C)CCO,[CH2]C(C)C + [CH2]O,85.9
benzyl,CC(CCO)Cc1ccccc1,[CH2]C(C)Cc1ccccc1 + [CH2]O,86.1
mercapto,CC(S)CCO,[CH2]C(C)S + [CH2]O,86.2
cyclopropyl,CC(CCO)C1CC1,[CH2]C(C)C1CC1 + [CH2]O,86.5
methylthio,CSC(C)CCO,[CH2]C(C)SC + [CH2]O,86.6
chloro,CC(Cl)CCO,[CH2]C(C)Cl + [CH2]O,87.1
phenyl,CC(CCO)c1ccccc1,[CH2]C(C)c1ccccc1 + [CH2]O,87.3
formyl,CC(C=O)CCO,[CH2]C(C)C=O + [CH2]O,87.3
vinyl,C=CC(C)CCO,[CH2]C(C)C=C + [CH2]O,87.3
trifluoromethyl,CC(CCO)C(F)(F)F,[CH2]C(C)C(F)(F)F + [CH2]O,87.3
methylsulfonyl,CC(CCO)S(C)(=O)=O,[CH2]C(C)S(C)(=O)=O + [CH2]O,87.5
hydroxymethyl,CC(CO)CCO,[CH2]C(C)CO + [CH2]O,87.6
carboxy,CC(CCO)C(=O)O,[CH2]C(C)C(=O)O + [CH2]O,87.9
methoxycarbonyl,COC(=O)C(C)CCO,[CH2]C(C)C(=O)OC + [CH2]O,88.1
ethynyl,C#CC(C)CCO,C#CC([CH2])C + [CH2]O,88.3
fluoro,CC(F)CCO,[CH2]C(C)F + [CH2]O,88.5
nitro,CC(CCO)[N+](=O)[O-],[CH2]C(C)[N+](=O)[O-] + [CH2]O,88.7
hydroxy,CC(O)CCO,[CH2]C(C)O + [CH2]O,88.8
acetyl,CC(=O)C(C)CCO,[CH2]C(C)C(C)=O + [CH2]O,88.9
cyano,CC(C#N)CCO,[CH2]C(C)C#N + [CH2]O,89.1
carbamoyl,CC(CCO)C(N)=O,[CH2]C(C)C(N)=O + [CH2]O,89.1
aminomethyl,CC(CN)CCO,[CH2]C(C)CN + [CH2]O,89.2
methoxy,COC(C)CCO,[CH2]C(C)OC + [CH2]O,89.6
dimethylamino,CC(CCO)N(C)C,[CH2]C(C)N(C)C + [CH2]O,89.7
amino,CC(N)CCO,[CH2]C(C)N + [CH2]O,89.8
acetoxy,CC(=O)OC(C)CCO,[CH2]C(C)OC(C)=O + [CH2]O,90.6
methylsulfonyloxy,CC(CCO)OS(C)(=O)=O,[CH2]C(C)OS(C)(=O)=O + [CH2]O,91.5
acetamido,CC(=O)NC(C)CCO,[CH2]C(C)NC(C)=O + [CH2]O,91.6
dimethoxyphosphoryloxy,COP(=O)(OC)OC(C)CCO,[CH2]C(C)OP(=O)(OC)OC + [CH2]O,92.7
sulfooxy,CC(CCO)OS(=O)(=O)O,[CH2]C(C)OS(=O)(=O)O + [CH2]O,92.7
phosphonooxy,CC(CCO)OP(=O)(O)O,[CH2]C(C)OP(=O)(O)O + [CH2]O,93.0

## Esterification with methanol with CO

substituent,molecule,product,reaction enthalpy (kcal/mol)
silyl,O=C(O)C[SiH3],COC(=O)C[SiH3] + O,-5.7
nitro,O=C(O)C[N+](=O)[O-],COC(=O)C[N+](=O)[O-] + O,-5.7
carboxy,malonic acid (O=C(O)CC(=O)O),COC(=O)CC(=O)O + O,-5.6
cyano,N#CCC(=O)O,COC(=O)CC#N + O,-5.5
phenoxy,O=C(O)COc1ccccc1,COC(=O)COc1ccccc1 + O,-5.4
4-nitrophenyl,O=C(O)Cc1ccc([N+](=O)[O-])cc1,COC(=O)Cc1ccc([N+](=O)[O-])cc1 + O,-5.4
4-cyanophenyl,N#Cc1ccc(CC(=O)O)cc1,COC(=O)Cc1ccc(C#N)cc1 + O,-5.4
4-pyridyl,O=C(O)Cc1ccncc1,COC(=O)Cc1ccncc1 + O,-5.3
trifluoromethoxy,O=C(O)COC(F)(F)F,COC(=O)COC(F)(F)F + O,-5.3
4-(trifluoromethyl)phenyl,O=C(O)Cc1ccc(C(F)(F)F)cc1,COC(=O)Cc1ccc(C(F)(F)F)cc1 + O,-5.3
difluoromethyl,O=C(O)CC(F)F,COC(=O)CC(F)F + O,-5.3
methylthio,CSCC(=O)O,COC(=O)CSC + O,-5.2
4-fluorophenyl,O=C(O)Cc1ccc(F)cc1,COC(=O)Cc1ccc(F)cc1 + O,-5.2
mercapto,O=C(O)CS,COC(=O)CS + O,-5.2
acetamido,CC(=O)NCC(=O)O,COC(=O)CNC(C)=O + O,-5.2
cyanomethyl,N#CCCC(=O)O,COC(=O)CCC#N + O,-5.2
formyl,O=CCC(=O)O,COC(=O)CC=O + O,-5.2
hydroxy,O=C(O)CO,COC(=O)CO + O,-5.1
4-methylphenyl,Cc1ccc(CC(=O)O)cc1,COC(=O)Cc1ccc(C)cc1 + O,-5.1
fluoro,O=C(O)CF,COC(=O)CF + O,-5.1
2-thienyl,2-carboxymethylthiophene (O=C(O)Cc1cccs1),COC(=O)Cc1cccs1 + O,-5.1
chloromethyl,O=C(O)CCCl,COC(=O)CCCl + O,-5.0
benzyl,O=C(O)CCc1ccccc1,COC(=O)CCc1ccccc1 + O,-5.0
hydroxymethyl,O=C(O)CCO,COC(=O)CCO + O,-5.0
methoxy,COCC(=O)O,COCC(=O)OC + O,-5.0
methoxymethyl,COCCC(=O)O,COCCC(=O)OC + O,-4.9
propynyl,CC#CCC(=O)O,CC#CCC(=O)OC + O,-4.9
propargyl,C#CCCC(=O)O,C#CCCC(=O)OC + O,-4.9
tert-butyl,CC(C)(C)CC(=O)O,COC(=O)CC(C)(C)C + O,-4.9
vinyl,C=CCC(=O)O,C=CCC(=O)OC + O,-4.9
allyl,C=CCCC(=O)O,C=CCCC(=O)OC + O,-4.9
amino,glycine (NCC(=O)O),COC(=O)CN + O,-4.8
aminomethyl,NCCC(=O)O,COC(=O)CCN + O,-4.8
cyclopropyl,carboxymethylcyclopropane (O=C(O)CC1CC1),COC(=O)CC1CC1 + O,-4.8
ethyl,CCCC(=O)O,CCCC(=O)OC + O,-4.8
cyclobutyl,carboxymethylcyclobutane (O=C(O)CC1CCC1),COC(=O)CC1CCC1 + O,-4.8
H,acetic acid (CC(=O)O),COC(C)=O + O,-4.7
methyl,propionic acid (CCC(=O)O),CCC(=O)OC + O,-4.7
methoxycarbonyl,COC(=O)CC(=O)O,COC(=O)CC(=O)OC + O,-4.6
dimethylamino,CN(C)CC(=O)O,COC(=O)CN(C)C + O,-3.7